Calculated positions (Å), relaxed molecules. Atoms in no particular order

atom x y z
H1 -1.455 3.604 1.164
C2 -2.216 1.702 0.361
C3 2.042 -0.705 -0.006
C4 -0.265 0.453 0.136
C5 -1.292 2.600 0.811
C6 2.368 -1.998 -0.451
C7 0.669 -0.617 -0.148
N8 1.292 -2.674 -0.841
H9 -3.273 1.909 0.308
N10 0.277 -1.816 -0.647
H11 2.703 0.057 0.365
H12 -0.654 -2.106 -0.879
C13 -1.629 0.469 -0.027
H14 -2.196 -0.366 -0.408
H15 3.335 -2.467 -0.504
S16 0.292 1.955 0.765

Bonds of each atom but hydrogen, with their lengths:
C2: C5 1.365, H9 1.078, C13 1.420
C3: C6 1.406, C7 1.383, H11 1.075
C4: C7 1.448, C13 1.374, S16 1.721
C5: H1 1.077, C2 1.365, S16 1.711
C6: C3 1.406, N8 1.329, H15 1.076
C7: C3 1.383, C4 1.448, N10 1.357
N8: C6 1.329, N10 1.343
N10: C7 1.357, N8 1.343, H12 1.002
C13: C2 1.420, C4 1.374, H14 1.079
S16: C4 1.721, C5 1.711

Aromatic bonds: C2:C5, C2:C13, C3:C6, C3:C7, C4:C13, C4:S16, C5:S16, C6:N8, C7:N10, N8:N10

SMILES: c1csc(-c2ccn[nH]2)c1

Atoms in the order of the SMILES: C2, C5, S16, C4, C7, C3, C6, N8, N10, C13


atom x y z
H1 -0.349 -0.844 -2.542
O2 -1.299 1.510 -1.817
S3 1.056 0.562 -1.232
C4 -0.610 1.220 -0.662
H5 -0.617 1.779 -2.467
C6 0.117 -0.861 2.086
C7 -1.399 0.255 0.199
H8 -2.228 0.821 0.626
C9 -0.588 -0.353 1.250
H10 2.017 -1.267 2.891
H11 0.109 2.993 -0.482
O12 1.261 1.459 -2.420
C13 0.511 -1.012 -1.896
C14 0.969 -1.455 3.112
H15 -1.824 -0.510 -0.450
H16 0.745 -1.031 4.088
H17 0.277 -1.684 -1.074
H18 1.347 -1.402 -2.472
H19 0.818 -2.532 3.165
O20 -0.316 2.350 0.096

Bonds of each atom but hydrogen, with their lengths:
O2: C4 1.376, H5 0.980
S3: C4 1.880, O12 1.503, C13 1.793
C4: O2 1.376, S3 1.880, C7 1.515, O20 1.392
C6: C9 1.206, C14 1.460
C7: C4 1.515, H8 1.091, C9 1.460, H15 1.090
C9: C6 1.206, C7 1.460
O12: S3 1.503
C13: H1 1.089, S3 1.793, H17 1.087, H18 1.088
C14: C6 1.460, H10 1.087, H16 1.087, H19 1.089
O20: C4 1.392, H11 0.963

Double bond: S3=O12
Triple bond: C6#C9

SMILES: CC#CCC(O)(O)[S@@](C)=O

Atoms in the order of the SMILES: C14, C6, C9, C7, C4, O20, O2, S3, C13, O12


atom x y z
C1 1.184 -1.520 0.147
C2 -0.872 1.515 0.374
H3 2.013 -1.696 -0.534
C4 -0.851 -0.012 0.536
N5 -3.179 -1.115 0.104
O6 -1.671 2.280 0.833
H7 -0.212 -0.917 -1.340
C8 -2.161 -0.607 0.312
H9 -0.546 -0.203 1.567
H10 0.671 -2.454 0.372
H11 0.495 2.802 -0.566
C12 0.236 -0.501 -0.435
C13 0.971 0.769 -0.847
N14 0.239 1.845 -0.378
F15 1.698 -1.020 1.335
O16 1.988 0.834 -1.482

Bonds of each atom but hydrogen, with their lengths:
C1: H3 1.087, H10 1.089, C12 1.509, F15 1.388
C2: C4 1.536, O6 1.198, N14 1.382
C4: C2 1.536, C8 1.456, H9 1.092, C12 1.537
N5: C8 1.157
O6: C2 1.198
C8: C4 1.456, N5 1.157
C12: C1 1.509, C4 1.537, H7 1.092, C13 1.524
C13: C12 1.524, N14 1.383, O16 1.201
N14: C2 1.382, H11 1.008, C13 1.383
F15: C1 1.388
O16: C13 1.201

Double bonds: C2=O6, C13=O16
Triple bond: N5#C8

SMILES: N#C[C@@H]1C(=O)NC(=O)[C@H]1CF

Atoms in the order of the SMILES: N5, C8, C4, C2, O6, N14, C13, O16, C12, C1, F15


atom x y z
H1 -0.283 -0.322 -2.370
C2 0.891 -0.738 0.499
H3 0.138 -2.643 1.118
C4 -0.873 -1.162 2.221
H5 -2.147 -1.694 3.478
O6 -1.766 -2.069 2.674
O7 3.169 0.793 -0.075
H8 2.908 1.183 0.762
H9 -1.792 0.617 0.164
H10 2.430 0.534 -1.925
H11 1.768 1.929 -1.095
H12 1.805 -0.790 1.076
C13 -0.317 0.257 -1.454
C14 0.861 0.078 -0.558
H15 -0.543 2.415 -0.976
H16 -2.537 0.092 -1.418
C17 -1.693 0.532 -0.908
C18 -0.223 -1.628 0.944
H19 -1.257 1.937 -2.582
C20 -0.935 1.626 -1.600
O21 -0.665 -0.122 2.788
C22 2.070 0.886 -0.956
H23 -1.009 -1.707 0.193

Bonds of each atom but hydrogen, with their lengths:
C2: H12 1.082, C14 1.336, C18 1.494
C4: O6 1.351, C18 1.507, O21 1.203
O6: C4 1.351, H5 0.966
O7: H8 0.960, C22 1.412
C13: H1 1.084, C14 1.491, C17 1.506, C20 1.509
C14: C2 1.336, C13 1.491, C22 1.508
C17: H9 1.080, C13 1.506, H16 1.080, C20 1.500
C18: C2 1.494, H3 1.091, C4 1.507, H23 1.090
C20: C13 1.509, H15 1.080, C17 1.500, H19 1.079
O21: C4 1.203
C22: O7 1.412, H10 1.092, H11 1.095, C14 1.508

Double bonds: C2=C14, C4=O21

C2=C14 E: C18 and C22 on opposite sides

SMILES: O=C(O)C/C=C(/CO)C1CC1

Atoms in the order of the SMILES: O21, C4, O6, C18, C2, C14, C22, O7, C13, C17, C20